# Calculated conformers (gas phase, atoms numbered as in the SMILES, hydrogens last, from a machine-learned potential, ±0.4 kJ/mol)

## CO[C@@]1(Cl)c2scnc2C[C@H](C(C)(C)CCl)[C@H]1C

{"conformer": "1", "shape": "C1-O2-C3-Cl4 59°; C10-C11-C12-C13 -72°; C11-C12-C15-Cl16 -64°", "delta_e_kj_per_mol": 0.00}
{"conformer": "2", "shape": "C1-O2-C3-Cl4 -69°; C10-C11-C12-C13 42°; C11-C12-C15-Cl16 178°", "delta_e_kj_per_mol": 3.00}
{"conformer": "3", "shape": "C1-O2-C3-Cl4 58°; C10-C11-C12-C13 -71°; C11-C12-C15-Cl16 -180°", "delta_e_kj_per_mol": 4.66}
{"conformer": "4", "shape": "C1-O2-C3-Cl4 -69°; C10-C11-C12-C13 35°; C11-C12-C15-Cl16 63°", "delta_e_kj_per_mol": 5.74}
{"conformer": "5", "shape": "C1-O2-C3-Cl4 -50°; C10-C11-C12-C13 -72°; C11-C12-C15-Cl16 -64°", "delta_e_kj_per_mol": 7.29}

## COc1ccc(/N=C\C=C/C(C)C)cc1

{"conformer": "1", "shape": "C1-O2-C3-C4 180°; C5-C6-N7-C8 130°; N7-C8-C9-C10 171°; C9-C10-C11-C12 -115°", "delta_e_kj_per_mol": 0.00}
{"conformer": "2", "shape": "C1-O2-C3-C4 -179°; C5-C6-N7-C8 -90°; N7-C8-C9-C10 -180°; C9-C10-C11-C12 -119°", "delta_e_kj_per_mol": 1.48}
{"conformer": "3", "shape": "C1-O2-C3-C4 2°; C5-C6-N7-C8 54°; N7-C8-C9-C10 58°; C9-C10-C11-C12 -120°", "delta_e_kj_per_mol": 7.71}
{"conformer": "4", "shape": "C1-O2-C3-C4 180°; C5-C6-N7-C8 128°; N7-C8-C9-C10 173°; C9-C10-C11-C12 70°", "delta_e_kj_per_mol": 12.90}
{"conformer": "5", "shape": "C1-O2-C3-C4 179°; C5-C6-N7-C8 57°; N7-C8-C9-C10 -172°; C9-C10-C11-C12 56°", "delta_e_kj_per_mol": 12.95}

## COc1ccc(/N=C\C=C\C(C)C)cc1

{"conformer": "1", "shape": "C1-O2-C3-C4 -180°; C5-C6-N7-C8 62°; N7-C8-C9-C10 -179°; C9-C10-C11-C12 116°", "delta_e_kj_per_mol": 0.00}
{"conformer": "2", "shape": "C1-O2-C3-C4 1°; C5-C6-N7-C8 -63°; N7-C8-C9-C10 179°; C9-C10-C11-C12 -1°", "delta_e_kj_per_mol": 0.21}
{"conformer": "3", "shape": "C1-O2-C3-C4 179°; C5-C6-N7-C8 90°; N7-C8-C9-C10 180°; C9-C10-C11-C12 119°", "delta_e_kj_per_mol": 1.15}
{"conformer": "4", "shape": "C1-O2-C3-C4 179°; C5-C6-N7-C8 89°; N7-C8-C9-C10 -178°; C9-C10-C11-C12 3°", "delta_e_kj_per_mol": 1.36}
{"conformer": "5", "shape": "C1-O2-C3-C4 -180°; C5-C6-N7-C8 -90°; N7-C8-C9-C10 -177°; C9-C10-C11-C12 4°", "delta_e_kj_per_mol": 1.43}